Calculated positions (Å), molecules relaxed and distorted. Atoms in the order of the SMILES, hydrogens last

# C=C(C)/C(O)=C\C(=O)CN

1.412 eV higher:
atom x y z
C1 -2.840 0.143 -0.540
C2 -1.471 -0.203 -0.796
C3 -1.249 -1.658 -1.236
C4 -0.542 0.791 -0.996
O5 -0.780 1.671 -2.067
C6 0.582 0.957 -0.387
C7 1.035 0.172 0.731
O8 0.326 -0.759 1.265
C9 2.319 0.521 1.355
N10 2.728 -0.213 2.548
H11 -3.023 1.214 -0.286
H12 -3.576 -0.550 -0.388
H13 -2.102 -2.257 -1.085
H14 -0.405 -2.092 -0.556
H15 -0.905 -1.682 -2.195
H16 -1.721 1.431 -2.411
H17 1.288 1.725 -0.779
H18 2.431 1.584 1.663
H19 3.097 0.365 0.571
H20 2.663 -1.207 2.340
H21 1.988 -0.141 3.286

Relaxed:
atom x y z
C1 -2.796 0.185 -0.498
C2 -1.577 -0.215 -0.870
C3 -1.235 -1.638 -1.198
C4 -0.523 0.813 -1.075
O5 -0.774 1.690 -2.079
C6 0.630 0.953 -0.395
C7 1.007 0.156 0.773
O8 0.318 -0.725 1.259
C9 2.358 0.512 1.380
N10 2.742 -0.247 2.549
H11 -3.003 1.221 -0.266
H12 -3.601 -0.526 -0.384
H13 -2.113 -2.271 -1.091
H14 -0.458 -1.998 -0.527
H15 -0.868 -1.718 -2.222
H16 -1.627 1.463 -2.461
H17 1.300 1.744 -0.706
H18 2.346 1.577 1.620
H19 3.115 0.393 0.600
H20 2.726 -1.233 2.324
H21 2.033 -0.135 3.262

# C=C[C@@H](CCl)OC(=O)Cc1ccc(N)cc1

Relaxed:
atom x y z
C1 1.626 -1.121 -0.922
C2 1.135 -2.353 -1.025
C3 -0.144 -2.823 -0.397
C4 0.155 -3.827 0.696
Cl5 -1.334 -4.588 1.310
O6 -0.847 -1.745 0.220
C7 -1.702 -1.061 -0.571
O8 -1.940 -1.349 -1.713
C9 -2.257 0.130 0.169
C10 -1.197 1.200 0.258
C11 -0.416 1.351 1.401
C12 0.602 2.293 1.455
C13 0.867 3.113 0.356
N14 1.846 4.105 0.429
C15 0.086 2.965 -0.791
C16 -0.928 2.020 -0.837
H17 1.111 -0.345 -0.370
H18 2.556 -0.860 -1.406
H19 1.668 -3.107 -1.593
H20 -0.785 -3.274 -1.155
H21 0.790 -4.620 0.313
H22 0.643 -3.336 1.533
H23 -3.125 0.482 -0.384
H24 -2.562 -0.182 1.165
H25 -0.599 0.718 2.259
H26 1.192 2.401 2.356
H27 2.222 4.383 -0.462
H28 2.579 3.918 1.093
H29 0.273 3.599 -1.649
H30 -1.514 1.911 -1.740

1.901 eV higher:
atom x y z
C1 1.626 -1.121 -0.922
C2 1.135 -2.353 -1.025
C3 -0.144 -2.823 -0.397
C4 0.155 -3.827 0.696
Cl5 -1.334 -4.588 1.310
O6 -0.847 -1.745 0.220
C7 -1.702 -1.061 -0.571
O8 -1.940 -1.349 -1.713
C9 -2.257 0.130 0.169
C10 -1.354 1.171 0.030
C11 -0.416 1.351 1.401
C12 0.602 2.293 1.455
C13 0.867 3.113 0.356
N14 1.846 4.105 0.429
C15 0.086 2.965 -0.791
C16 -0.928 2.020 -0.837
H17 1.111 -0.345 -0.370
H18 2.556 -0.860 -1.406
H19 1.668 -3.107 -1.593
H20 -0.785 -3.274 -1.155
H21 0.790 -4.620 0.313
H22 0.643 -3.336 1.533
H23 -3.125 0.482 -0.384
H24 -2.562 -0.182 1.165
H25 -0.599 0.718 2.259
H26 1.192 2.401 2.356
H27 2.222 4.383 -0.462
H28 2.579 3.918 1.093
H29 0.273 3.599 -1.649
H30 -1.514 1.911 -1.740